**Conformers, computed (isolated molecules, atoms numbered as in the SMILES, hydrogens last, ±0.1 kcal/mol)**

C=C=CCCC

conformer: shape | relative energy (kcal/mol)
- 1: C2-C3-C4-C5 0°; C3-C4-C5-C6 -179° | 0.00
- 2: C2-C3-C4-C5 -118°; C3-C4-C5-C6 -177° | 0.07
- 3: C2-C3-C4-C5 118°; C3-C4-C5-C6 -65° | 0.10
- 4: C2-C3-C4-C5 113°; C3-C4-C5-C6 62° | 0.57

C=C=CCCC(=O)O

- 1: C2-C3-C4-C5 1°; C3-C4-C5-C6 179°; C4-C5-C6-O7 -6°; C5-C6-O8-H16 179° | 0.00
- 2: C2-C3-C4-C5 113°; C3-C4-C5-C6 66°; C4-C5-C6-O7 12°; C5-C6-O8-H16 -179° | 0.07
- 3: C2-C3-C4-C5 -115°; C3-C4-C5-C6 -176°; C4-C5-C6-O7 4°; C5-C6-O8-H16 -179° | 0.55

C=C=CCCC(C)=O

- 1: C2-C3-C4-C5 0°; C3-C4-C5-C6 -180°; C4-C5-C6-C7 -180° | 0.00
- 2: C2-C3-C4-C5 112°; C3-C4-C5-C6 67°; C4-C5-C6-C7 -169° | 0.06
- 3: C2-C3-C4-C5 117°; C3-C4-C5-C6 -60°; C4-C5-C6-C7 -51° | 0.99
- 4: C2-C3-C4-C5 1°; C3-C4-C5-C6 -179°; C4-C5-C6-C7 94° | 1.35
- 5: C2-C3-C4-C5 118°; C3-C4-C5-C6 178°; C4-C5-C6-C7 92° | 1.51

C=C=CCCC=C

- 1: C2-C3-C4-C5 0°; C3-C4-C5-C6 178°; C4-C5-C6-C7 118° | 0.00
- 2: C2-C3-C4-C5 120°; C3-C4-C5-C6 65°; C4-C5-C6-C7 -117° | 0.14
- 3: C2-C3-C4-C5 117°; C3-C4-C5-C6 176°; C4-C5-C6-C7 117° | 0.18
- 4: C2-C3-C4-C5 116°; C3-C4-C5-C6 180°; C4-C5-C6-C7 -120° | 0.21
- 5: C2-C3-C4-C5 120°; C3-C4-C5-C6 -65°; C4-C5-C6-C7 120° | 0.42